**Computed geometry and vibrations (isolated molecules, Å, at the energy minimum)**

C=C/C=C(/COC)C(=O)C1CC1, C10H14O2:

Vibrational wavenumbers, cm⁻¹: 31, 47, 73, 86, 124, 154, 157, 211, 247, 256, 278, 317, 338, 360, 445, 457, 564, 662, 700, 748, 782, 814, 843, 905, 911, 929, 941, 950, 959, 1029, 1036, 1056, 1092, 1094, 1126, 1141, 1148, 1156, 1185, 1217, 1218, 1227, 1251, 1310, 1315, 1375, 1396, 1427, 1460, 1462, 1476, 1497, 1499, 1502, 1520, 1627, 1674, 1721, 2999, 3007, 3065, 3098, 3118, 3144, 3144, 3151, 3154, 3222, 3224, 3245, 3245, 3258
Zero-point energy: 578 kJ/mol
Entropy at 298.15 K (vibrations below 60 cm^-1 counted as 60): 474.7 J/(mol K)
Rotational constants (GHz): 1.059, 0.711, 0.473

26
C=C/C=C(/COC)C(=O)C1CC1
C 0.10 -1.59 -0.88
O 2.11 1.01 -0.25
H 2.55 1.91 -2.00
C -1.17 -2.11 -1.35
H -2.08 -1.72 -0.91
C 2.22 0.94 -1.65
C -1.70 2.24 1.65
H 2.95 0.18 -1.94
H -0.31 -3.46 -2.73
H -0.42 2.20 3.46
C -0.50 1.36 1.40
H -2.65 1.84 1.33
C 0.32 -0.65 0.06
H 1.26 0.69 -2.12
C -1.03 1.60 2.80
C -1.22 -3.05 -2.30
H -2.15 -3.44 -2.67
C -0.78 0.02 0.82
H -1.54 0.76 3.26
H 1.89 -0.08 1.42
H 0.43 1.83 1.13
H 2.42 -1.01 0.01
O -1.86 -0.52 0.99
H -1.55 3.30 1.49
C 1.74 -0.22 0.35
H 0.97 -2.02 -1.36

C=C/C=C(/COC)C(=O)C1CCC1, C11H16O2:

Vibrational wavenumbers, cm⁻¹: 29, 54, 62, 79, 115, 123, 141, 152, 185, 218, 243, 295, 311, 343, 401, 415, 481, 554, 593, 623, 692, 720, 780, 803, 883, 917, 920, 939, 942, 948, 963, 971, 1007, 1030, 1041, 1058, 1118, 1124, 1152, 1167, 1188, 1208, 1222, 1234, 1248, 1260, 1261, 1278, 1284, 1306, 1318, 1357, 1387, 1396, 1461, 1479, 1485, 1493, 1496, 1501, 1518, 1518, 1632, 1681, 1735, 3001, 3006, 3058, 3066, 3070, 3078, 3081, 3092, 3116, 3123, 3128, 3143, 3144, 3146, 3214, 3245
Zero-point energy: 653 kJ/mol
Entropy at 298.15 K (vibrations below 60 cm^-1 counted as 60): 498.5 J/(mol K)
Rotational constants (GHz): 0.904, 0.581, 0.425

29
C=C/C=C(/COC)C(=O)C1CCC1
H -3.55 -1.69 0.08
H -2.24 -0.56 -1.52
H -0.30 2.64 1.24
H -2.38 1.53 -0.77
H 3.62 -1.94 -0.98
C -0.85 0.27 -0.13
C -1.32 -0.86 -1.00
H -0.57 -1.11 -1.75
O -1.54 -2.06 -0.27
H -2.79 3.79 -0.14
H -2.45 -1.20 1.39
H -1.66 4.67 1.02
H 1.79 -0.70 -2.15
H 0.99 -1.85 -0.09
C 3.45 -0.93 -0.61
C 1.42 -0.87 0.10
C 2.79 -0.94 0.79
H -2.75 -2.93 1.08
C -2.63 -1.95 0.62
C 2.14 -0.34 -1.18
H 4.36 -0.34 -0.74
C -1.51 1.45 -0.13
O 0.53 0.56 1.78
C -1.17 2.66 0.60
C -1.91 3.77 0.49
H 2.16 0.75 -1.19
C 0.37 0.03 0.70
H 2.98 -1.80 1.43
H 2.99 -0.03 1.34

C=C/C=C(/COC)C(=O)CCO, C9H14O3:

Vibrational wavenumbers, cm⁻¹: 32, 56, 62, 91, 115, 130, 159, 180, 221, 243, 267, 286, 328, 349, 400, 434, 440, 529, 585, 594, 677, 707, 758, 902, 926, 946, 949, 964, 997, 1027, 1039, 1066, 1096, 1104, 1146, 1172, 1186, 1214, 1226, 1243, 1264, 1267, 1317, 1366, 1398, 1404, 1413, 1433, 1450, 1462, 1480, 1500, 1510, 1512, 1524, 1631, 1675, 1730, 2978, 2995, 3025, 3031, 3036, 3052, 3086, 3107, 3130, 3145, 3146, 3225, 3248, 3806
Zero-point energy: 575 kJ/mol
Entropy at 298.15 K (vibrations below 60 cm^-1 counted as 60): 488.5 J/(mol K)
Rotational constants (GHz): 0.810, 0.733, 0.406

26
C=C/C=C(/COC)C(=O)CCO
H -0.32 -1.41 -3.47
H -0.10 -2.54 3.90
H 0.21 -1.08 4.99
H -1.24 -0.91 -1.37
C -0.07 -0.58 0.40
C 0.03 3.07 -0.96
H 0.26 -2.96 -2.80
H 0.07 1.09 -1.83
H 0.30 0.37 3.02
C -0.37 -1.34 -0.86
H 1.41 -1.82 -3.54
H -0.35 3.53 -1.87
H -0.12 3.42 0.91
H -0.60 -2.38 -0.62
O 0.81 1.50 1.14
H 1.12 3.17 -0.96
O -0.54 3.77 0.12
C 0.20 0.88 0.28
O 0.76 -1.27 -1.71
C -0.33 1.59 -0.95
H -1.42 1.47 -0.97
H -0.31 -2.29 1.56
C -0.09 -1.23 1.59
C 0.11 -0.68 2.92
C 0.51 -1.90 -2.94
C 0.07 -1.48 4.00